## Deprotonation enthalpies, calculated (gas phase, 298.15 K, from a machine-learned potential, ±0.6 kcal/mol)

### C=CC(OC(=O)CC1CO1)c1ccco1

{"ion_formed": "C=CC(OC(=O)[CH-]C1CO1)c1ccco1", "atom": "C", "deprotonation_enthalpy_kcal_per_mol": 355.6}

### CSCOCC(C)=O

{"ion_formed": "[CH2-]C(=O)COCSC", "atom": "C", "deprotonation_enthalpy_kcal_per_mol": 359.8}
{"ion_formed": "CSCO[CH-]C(C)=O", "atom": "C", "deprotonation_enthalpy_kcal_per_mol": 361.0}

### CCCC(=O)Nc1cccc(C2CC2)c1

{"ion_formed": "CCCC(=O)[N-]c1cccc(C2CC2)c1", "atom": "N", "deprotonation_enthalpy_kcal_per_mol": 348.1}
{"ion_formed": "CC[CH-]C(=O)Nc1cccc(C2CC2)c1", "atom": "C", "deprotonation_enthalpy_kcal_per_mol": 365.8}